Reaction enthalpies from bond strengths, computed (gas phase, 298.15 K, bond dissociation enthalpies in kJ/mol, from a machine-learned potential, ±2 kJ/mol)

CC(C)CC=CCN + S (hydrogen sulfide) -> NS + CC=CCC(C)C
Broken: N-C in CC(C)CC=CCN 296.1, S-H in S (hydrogen sulfide) 380.5
Formed: N-S in NS 278.6, C-H in CC=CCC(C)C 364.4
ΔH = 676.6 - 643.0 = 33.6 kJ/mol